# Calculated reaction energies (gas phase, 298.15 K, ±0.6 kcal/mol)

reaction: type | ΔH (kcal/mol) | Gibbs energy of reaction (kcal/mol)
- CC(=O)OCN=CCO → CC(=O)OCN=CC=O + [H][H]: loss of hydrogen from the alcohol | 21.5 | 12.7
- CC(=O)OCN=CCO + O → CC(=O)O + OCC=NCO: hydrolysis of the C(=O)-O bond | 2.7 | 1.2
- CC(=O)OCN=CCO + ClCl → CC(=O)OCN=CC(O)Cl + Cl: chlorination of a saturated carbon | -32.3 | -31.6
- CC(=O)OCN=CCO + [H][H] → CC(=O)OCNCCO: hydrogenation of the C=N bond | -23.1 | -14.5
- CC(=O)OCN=CCO + C → CC + O=COCN=CCO: exchange of groups with methane | 10.6 | 10.5
- CC(=O)OCN=CCO + ClCl → O=C(CCl)OCN=CCO + Cl: chlorination of a saturated carbon | -22.7 | -21.8
- CC(=O)OCN=CCS + ClCl → CC(=O)OC(Cl)N=CCS + Cl: chlorination of a saturated carbon | -28.9 | -28.1
- CC(=O)OCN=CCS + C → C=NCOC(C)=O + CCS: exchange of groups with methane | 8.0 | 6.0
- CC(=O)OCN=CCS + [H][H] → CC(=O)OCNCCS: hydrogenation of the C=N bond | -25.1 | -15.9
- CC(=O)OCN=CCS + O → CC(=O)O + OCN=CCS: hydrolysis of the C(=O)-O bond | 2.7 | 1.2
- CC(=O)OCN=CCS + ClCl → CC(=O)OCN=CC(S)Cl + Cl: chlorination of a saturated carbon | -25.7 | -24.6
- CC(=O)OCN=CCS + C → CC + O=COCN=CCS: exchange of groups with methane | 10.4 | 10.4
- CC(=O)OCN=CCS(C)(=O)=O + [H][H] → CC(=O)OCNCCS(C)(=O)=O: hydrogenation of the C=N bond | -22.1 | -13.9
- CC(=O)OCN=CCS(C)(=O)=O + C → C=NCOC(C)=O + CCS(C)(=O)=O: exchange of groups with methane | 9.5 | 6.3
- CC(=O)OCN=CCS(C)(=O)=O + C → CC=NCOC(C)=O + CS(C)(=O)=O: exchange of groups with methane | 4.4 | 1.6
- CC(=O)OCN=CCS(C)(=O)=O + O → CC(=O)O + CS(=O)(=O)CC=NCO: hydrolysis of the C(=O)-O bond | 5.2 | 2.6
- CC(=O)OCN=CCS(C)(=O)=O + ClCl → CC(=O)OCN=CC(Cl)S(C)(=O)=O + Cl: chlorination of a saturated carbon | -21.3 | -20.0
- CC(=O)OCN=CCS(C)(=O)=O + ClCl → CS(=O)(=O)CC=NCOC(=O)CCl + Cl: chlorination of a saturated carbon | -21.3 | -20.4
- CC(=O)OCN=CC[N+](=O)[O-] + C → CC + O=COCN=CC[N+](=O)[O-]: exchange of groups with methane | 10.3 | 10.0
- CC(=O)OCN=CC[N+](=O)[O-] + ClCl → CC(=O)OC(Cl)N=CC[N+](=O)[O-] + Cl: chlorination of a saturated carbon | -27.5 | -26.6
- CC(=O)OCN=CC[N+](=O)[O-] + C → CC=NCOC(C)=O + C[N+](=O)[O-]: exchange of groups with methane | 0.6 | -2.0
- CC(=O)OCN=CC[N+](=O)[O-] + 3 [H][H] → CC(=O)OCN=CCN + 2 O: reduction of the nitro group with hydrogen | -106.3 | -103.1
- CC(=O)OCN=CC[N+](=O)[O-] + O → CC(=O)O + O=[N+]([O-])CC=NCO: hydrolysis of the C(=O)-O bond | 1.7 | 0.3
- CC(=O)OCN=CC[N+](=O)[O-] + ClCl → CC(=O)OCN=CC(Cl)[N+](=O)[O-] + Cl: chlorination of a saturated carbon | -23.7 | -23.0
- CC(=O)OCN=CC[N+](=O)[O-] + [H][H] → CC(=O)OCNCC[N+](=O)[O-]: hydrogenation of the C=N bond | -27.0 | -17.8